Calculated conformers (isolated molecules, atoms numbered as in the SMILES, hydrogens last, machine-learned potential, ±0.1 kcal/mol)

**CC(=O)[C@@H]1CCCCC[C@@H]1[C@@H](O)P(C)C**

conformer: shape | relative energy (kcal/mol)
1: C1-C2-C4-C5 -35°; C9-C10-C11-O12 -42°; C10-C11-O12-H32 -41°; C10-C11-P13-C14 177°; hydrogen bond O12-H···O3 1.80 Å | 0.00
2: C1-C2-C4-C5 -44°; C9-C10-C11-O12 -29°; C10-C11-O12-H32 -56°; C10-C11-P13-C14 -179°; hydrogen bond O12-H···O3 1.95 Å | 0.05
3: C1-C2-C4-C5 -22°; C9-C10-C11-O12 50°; C10-C11-O12-H32 -176°; C10-C11-P13-C14 -75° | 0.34
4: C1-C2-C4-C5 -52°; C9-C10-C11-O12 -36°; C10-C11-O12-H32 -51°; C10-C11-P13-C14 78°; hydrogen bond O12-H···O3 1.87 Å | 1.94
5: C1-C2-C4-C5 -46°; C9-C10-C11-O12 68°; C10-C11-O12-H32 -73°; C10-C11-P13-C14 -72° | 2.06

**CC(=O)[C@@H]1CCCCC[C@@H]1[C@H](O)P(C)C**

1: C1-C2-C4-C5 -81°; C9-C10-C11-O12 -45°; C10-C11-O12-H32 -44°; C10-C11-P13-C14 -68°; hydrogen bond O12-H···O3 1.83 Å | 0.00
2: C1-C2-C4-C5 31°; C9-C10-C11-O12 -177°; C10-C11-O12-H32 75°; C10-C11-P13-C14 77°; hydrogen bond O12-H···O3 1.89 Å | 1.04
3: C1-C2-C4-C5 -53°; C9-C10-C11-O12 -48°; C10-C11-O12-H32 -40°; C10-C11-P13-C14 -167°; hydrogen bond O12-H···O3 1.80 Å | 1.37
4: C1-C2-C4-C5 -42°; C9-C10-C11-O12 -167°; C10-C11-O12-H32 -47°; C10-C11-P13-C14 -180°; hydrogen bond O12-H···O3 2.00 Å | 3.02
5: C1-C2-C4-C5 -152°; C9-C10-C11-O12 163°; C10-C11-O12-H32 100°; C10-C11-P13-C14 71°; hydrogen bond O12-H···O3 2.23 Å | 3.19

**CC(=O)[C@@H]1CCCCC[C@H]1[C@@H](O)P(C)C**

1: C1-C2-C4-C5 -71°; C9-C10-C11-O12 162°; C10-C11-O12-H32 59°; C10-C11-P13-C14 178°; hydrogen bond O12-H···O3 2.26 Å | 0.00
2: C1-C2-C4-C5 -91°; C9-C10-C11-O12 158°; C10-C11-O12-H32 178°; C10-C11-P13-C14 -179° | 0.99
3: C1-C2-C4-C5 -96°; C9-C10-C11-O12 155°; C10-C11-O12-H32 64°; C10-C11-P13-C14 -83°; hydrogen bond O12-H···O3 2.26 Å | 1.56
4: C1-C2-C4-C5 -87°; C9-C10-C11-O12 158°; C10-C11-O12-H32 71°; C10-C11-P13-C14 167° | 2.01
5: C1-C2-C4-C5 70°; C9-C10-C11-O12 170°; C10-C11-O12-H32 -78°; C10-C11-P13-C14 -78° | 2.63